Conformers, calculated (gas phase, atoms numbered as in the SMILES, hydrogens last, ±0.1 kcal/mol)

CC(C)(C)[C@H]1CCc2ccc(Cc3ccccn3)cc2N1:

conformer	shape	relative energy (kcal/mol)
1	C1-C2-C5-C6 -174°; C10-C11-C12-C13 -109°; C11-C12-C13-C14 81°	0.00
2	C1-C2-C5-C6 -175°; C10-C11-C12-C13 114°; C11-C12-C13-C14 -83°	0.01
3	C1-C2-C5-C6 66°; C10-C11-C12-C13 -116°; C11-C12-C13-C14 50°	0.17
4	C1-C2-C5-C6 -54°; C10-C11-C12-C13 123°; C11-C12-C13-C14 -53°	0.19
5	C1-C2-C5-C6 67°; C10-C11-C12-C13 -65°; C11-C12-C13-C14 -70°	0.39

CC(C)(C)[C@H]1CCc2nnccc2C1:

conformer	shape	relative energy (kcal/mol)
1	C1-C2-C5-C6 -174°	0.00
2	C1-C2-C5-C6 41°	2.45
3	C1-C2-C5-C6 51°	2.48

CC(C)(C)[C@H]1CCc2oncc2C1:

conformer	shape	relative energy (kcal/mol)
1	C1-C2-C5-C6 -53°	0.00
2	C1-C2-C5-C6 -82°	2.45

CC(C)(C)[C@H]1CN[C@](C#N)(CN)C1:

conformer	shape	relative energy (kcal/mol)
1	C1-C2-C5-C6 -64°; N7-C8-C11-N12 63°; C8-C11-N12-H29 -163°	0.00
2	C1-C2-C5-C6 57°; N7-C8-C11-N12 62°; C8-C11-N12-H29 59°	0.21
3	C1-C2-C5-C6 -65°; N7-C8-C11-N12 -56°; C8-C11-N12-H29 45°	0.58
4	C1-C2-C5-C6 -65°; N7-C8-C11-N12 -179°; C8-C11-N12-H29 -61°	0.64
5	C1-C2-C5-C6 -63°; N7-C8-C11-N12 56°; C8-C11-N12-H29 -86°	0.96

CC(C)(C)[C@H]1CN[C@@](C#N)(CN)C1:

conformer	shape	relative energy (kcal/mol)
1	C1-C2-C5-C6 65°; N7-C8-C11-N12 56°; C8-C11-N12-H29 -44°	0.00
2	C1-C2-C5-C6 65°; N7-C8-C11-N12 178°; C8-C11-N12-H29 72°	0.26
3	C1-C2-C5-C6 65°; N7-C8-C11-N12 -56°; C8-C11-N12-H29 89°	0.42
4	C1-C2-C5-C6 -62°; N7-C8-C11-N12 -56°; C8-C11-N12-H29 167°	0.71
5	C1-C2-C5-C6 61°; N7-C8-C11-N12 -178°; C8-C11-N12-H29 -58°	2.44

CC(C)(C)[C@H]1CN[C@@H](Cl)C1:

conformer	shape	relative energy (kcal/mol)
1	C1-C2-C5-C6 57°	0.00
2	C1-C2-C5-C6 60°	5.49